A distorted molecule, computed positions (bohr), relaxed positions (bohr), forces (hartree/bohr, ±0.00018) and work on the way back, half of force times distance (hartree). Atoms in the order of the SMILES, hydrogens last

**O=[N+]([O-])[C@@H]1CCC=C[C@H]1CO**

atom x y z x0 y0 z0 Fx Fy Fz work
O1 -0.875 -3.788 -5.045 -1.056 -3.436 -4.842 -0.0496 0.0718 0.0737 0.0246
N2 -2.023 -2.274 -3.094 -2.009 -2.415 -3.006 0.0598 -0.1020 -0.0658 0.0047
O3 -4.145 -2.410 -2.446 -4.275 -2.324 -2.569 -0.0630 -0.0051 -0.0193 0.0051
C4 -0.434 -1.318 -1.080 -0.244 -1.269 -1.098 0.1074 -0.0026 -0.0987 0.0110
C5 -0.214 -3.324 0.908 -0.012 -3.089 1.112 0.1094 0.0413 0.0445 0.0204
C6 2.004 -2.258 3.044 1.973 -2.103 2.951 -0.0619 0.0481 -0.1447 0.0114
C7 1.770 0.319 3.744 1.611 0.658 3.488 -0.1387 0.0766 -0.1488 0.0431
C8 0.285 2.067 2.379 0.155 2.152 2.072 -0.0121 -0.0184 -0.0442 0.0068
C9 -1.252 1.127 -0.506 -1.207 1.312 -0.280 -0.0228 0.1470 0.1038 0.0248
C10 -0.726 3.645 -2.557 -0.873 3.263 -2.379 0.0749 -0.1587 0.0191 0.0265
O11 2.086 3.585 -2.858 1.688 3.581 -3.085 -0.0686 -0.0131 -0.0567 0.0201
H12 1.312 -0.651 -2.374 1.544 -1.090 -2.096 -0.0139 -0.0345 0.0387 0.0113
H13 0.819 -5.103 0.700 0.496 -4.964 0.427 -0.0265 -0.0012 -0.0229 0.0073
H14 -1.893 -3.123 1.817 -1.843 -3.221 2.048 -0.0508 -0.0200 0.0332 0.0035
H15 3.753 -2.153 2.269 3.870 -2.421 2.197 0.0580 -0.0285 -0.0265 0.0082
H16 1.898 -2.812 4.706 1.870 -3.168 4.714 -0.0057 -0.1015 0.1448 0.0187
H17 2.588 1.320 4.966 2.563 1.441 5.120 0.0799 0.0548 0.1171 0.0113
H18 -0.112 4.257 2.670 -0.078 4.120 2.596 0.0169 -0.0525 0.0036 0.0038
H19 -3.234 1.439 0.153 -3.227 1.156 0.115 0.0087 -0.0132 -0.0102 0.0021
H20 -1.878 3.025 -4.116 -1.856 2.653 -4.082 0.0178 0.0014 -0.0241 -0.0005
H21 -1.548 5.150 -1.881 -1.705 5.057 -1.778 -0.0294 0.0865 0.0453 0.0006
H22 2.892 4.438 -1.575 2.615 4.108 -1.617 0.0104 0.0238 0.0379 -0.0062

Sum of the work: 0.2588 hartree. Energy above the relaxed shape: 0.2784 hartree